Electron affinities of radicals, computed (gas phase, 298.15 K, machine-learned potential, ±0.6 kcal/mol)

{"radical": "COC(=O)CNC(=O)[C](N)C(C)C", "anion": "COC(=O)CNC(=O)[C-](N)C(C)C", "electron_affinity_kcal_per_mol": 24.5}
{"radical": "COC(=O)[CH]NC(=O)C(N)C(C)C", "anion": "COC(=O)[CH-]NC(=O)C(N)C(C)C", "electron_affinity_kcal_per_mol": 38.5}
{"radical": "COC(=O)CNC(=O)[C](N)C(F)(F)F", "anion": "COC(=O)CNC(=O)[C-](N)C(F)(F)F", "electron_affinity_kcal_per_mol": 39.7}
{"radical": "COC(=O)[CH]NC(=O)C(N)C(C)=O", "anion": "COC(=O)[CH-]NC(=O)C(N)C(C)=O", "electron_affinity_kcal_per_mol": 40.2}
{"radical": "COC(=O)[CH]NC(=O)C(N)C(F)(F)F", "anion": "COC(=O)[CH-]NC(=O)C(N)C(F)(F)F", "electron_affinity_kcal_per_mol": 42.4}
{"radical": "COC(=O)CNC(=O)[C](N)C(C)=O", "anion": "COC(=O)CNC(=O)[C-](N)C(C)=O", "electron_affinity_kcal_per_mol": 50.4}
{"radical": "COC(=O)CNC(=O)C([NH])C(F)(F)F", "anion": "COC(=O)CNC(=O)C([NH-])C(F)(F)F", "electron_affinity_kcal_per_mol": 51.0}
{"radical": "[CH2]C(=O)C(N)C(=O)NCC(=O)OC", "anion": "[CH2-]C(=O)C(N)C(=O)NCC(=O)OC", "electron_affinity_kcal_per_mol": 56.4}
{"radical": "COC(=O)C[N]C(=O)C(N)C(C)C", "anion": "COC(=O)C[N-]C(=O)C(N)C(C)C", "electron_affinity_kcal_per_mol": 73.5}
{"radical": "COC(=O)C[N]C(=O)C(N)C(C)=O", "anion": "COC(=O)C[N-]C(=O)C(N)C(C)=O", "electron_affinity_kcal_per_mol": 79.5}
{"radical": "COC(=O)C[N]C(=O)C(N)C(F)(F)F", "anion": "COC(=O)C[N-]C(=O)C(N)C(F)(F)F", "electron_affinity_kcal_per_mol": 80.0}